## Conformers (computed, gas phase, atoms numbered as in the SMILES, hydrogens last, from a machine-learned potential, ±0.1 kcal/mol)

### CN(C)CC(=O)/C=C\CBr

| conformer | shape | energy above the lowest (kcal/mol) |
| --- | --- | --- |
| 1 | C1-N2-C4-C5 -170°; N2-C4-C5-O6 -142°; C4-C5-C7-C8 -159°; C7-C8-C9-Br10 121° | 0.00 |
| 2 | C1-N2-C4-C5 -68°; N2-C4-C5-O6 145°; C4-C5-C7-C8 162°; C7-C8-C9-Br10 -122° | 0.02 |
| 3 | C1-N2-C4-C5 170°; N2-C4-C5-O6 136°; C4-C5-C7-C8 -167°; C7-C8-C9-Br10 122° | 0.35 |
| 4 | C1-N2-C4-C5 -170°; N2-C4-C5-O6 -97°; C4-C5-C7-C8 -18°; C7-C8-C9-Br10 101° | 1.28 |

### C1C[C@@H]2CC[C@@H]3OCN[C@@H]3[C@@H]2C1

| conformer | shape | energy above the lowest (kcal/mol) |
| --- | --- | --- |
| 1 | differs in other angles | 0.00 |
| 2 | C2 on C3 equatorial; O7 on C6 axial; N9 on C10 equatorial; C12 on C11 axial | 1.33 |
| 3 | differs in other angles | 1.73 |
| 4 | differs in other angles | 2.50 |

### C1C[C@@H]2CC[C@@H]3OCN[C@H]3[C@@H]2C1

| conformer | shape | energy above the lowest (kcal/mol) |
| --- | --- | --- |
| 1 | differs in other angles | 0.00 |
| 2 | differs in other angles | 0.25 |
| 3 | differs in other angles | 1.10 |